Calculated bond lengths and angles (gas phase, atoms numbered as in the SMILES, hydrogens last)

O=C(Nc1cccc(NC(F)(F)F)c1)Nc1cn[nH]n1:

bond	length (Å)
O1=C2	1.216
C2-N3	1.359
N3-C4	1.403
C4:C5	1.398
C5:C6	1.384
C6:C7	1.391
C7:C8	1.391
C8-N9	1.409
N9-C10	1.395
C10-F11	1.333
C10-F12	1.336
C10-F13	1.344
C8:C14	1.396
C2-N15	1.395
N15-C16	1.378
C16:C17	1.408
C17:N18	1.330
N18:N19	1.313
N19:N20	1.333
C14:C4	1.390
N20:C16	1.330
N3-H21	1.011
C5-H22	1.082
C6-H23	1.081
C7-H24	1.078
N9-H25	1.006
C14-H26	1.078
N15-H27	1.005
C17-H28	1.074
N19-H29	1.003

angle	value (degrees)
O1-C2-N3	126.2
O1-C2-N15	118.8
N3-C2-N15	114.9
C2-N3-C4	127.1
N3-C4-C5	116.5
N3-C4-C14	123.6
C5-C4-C14	120.0
C4-C5-C6	119.6
C5-C6-C7	121.3
C6-C7-C8	118.6
C7-C8-N9	122.4
C7-C8-C14	120.9
N9-C8-C14	116.7
C8-N9-C10	122.3

O=C(Nc1cccc(NO)c1)N[C@@H]1CCCN1:

bond	length (Å)
O1=C2	1.218
C2-N3	1.365
N3-C4	1.401
C4:C5	1.400
C5:C6	1.384
C6:C7	1.392
C7:C8	1.389
C8-N9	1.414
N9-O10	1.423
C8:C11	1.396
C2-N12	1.393
N12-C13	1.452
C13-C14	1.528
C14-C15	1.538
C15-C16	1.547
C16-N17	1.476
C11:C4	1.390
N17-C13	1.465
N3-H18	1.015
C5-H19	1.082
C6-H20	1.081
C7-H21	1.078
N9-H22	1.012
O10-H23	0.960
C11-H24	1.079
N12-H25	1.007
C13-H26	1.093
C14-H27	1.089
C14-H28	1.090
C15-H29	1.088
C15-H30	1.088
C16-H31	1.087
C16-H32	1.087
N17-H33	1.013

angle	value (degrees)
O1-C2-N3	125.9
O1-C2-N12	120.8
N3-C2-N12	113.3
C2-N3-C4	127.5
N3-C4-C5	116.8
N3-C4-C11	123.4
C5-C4-C11	119.8
C4-C5-C6	119.7
C5-C6-C7	121.2
C6-C7-C8	118.5
C7-C8-N9	121.8
C7-C8-C11	121.3
N9-C8-C11	116.8
C8-N9-O10	111.9

O=C(Nc1cccc2[nH]ccc12)N1CCCC[C@@H]1CO:

bond	length (Å)
O1=C2	1.226
C2-N3	1.376
N3-C4	1.403
C4:C5	1.385
C5:C6	1.407
C6:C7	1.381
C7:C8	1.397
C8:N9	1.374
N9:C10	1.373
C10:C11	1.367
C11:C12	1.435
C2-N13	1.374
N13-C14	1.457
C14-C15	1.525
C15-C16	1.527
C16-C17	1.527
C17-C18	1.530
C18-C19	1.522
C19-O20	1.404
C12:C4	1.410
C18-N13	1.475
C12:C8	1.406
N3-H21	1.002
C5-H22	1.076
C6-H23	1.081
C7-H24	1.080
N9-H25	1.002
C10-H26	1.075
C11-H27	1.077
C14-H28	1.088
C14-H29	1.093
C15-H30	1.091
C15-H31	1.094
C16-H32	1.090
C16-H33	1.094
C17-H34	1.094
C17-H35	1.092
C18-H36	1.095
C19-H37	1.091
C19-H38	1.091
O20-H39	0.966

angle	value (degrees)
O1-C2-N3	121.6
O1-C2-N13	123.2
N3-C2-N13	115.2
C2-N3-C4	127.8
N3-C4-C5	125.4
N3-C4-C12	116.0
C5-C4-C12	118.6
C4-C5-C6	120.3
C5-C6-C7	122.6
C6-C7-C8	116.4
C7-C8-N9	130.1
C7-C8-C12	122.7
N9-C8-C12	107.2
C8-N9-C10	109.5